## Reaction enthalpies from bond strengths, computed (gas phase, 298.15 K, bond dissociation enthalpies in kJ/mol, ±2 kJ/mol)

O=COCCc1ccc([N+](=O)[O-])cc1 + hydrogen, [H][H] → CCc1ccc([N+](=O)[O-])cc1 + formic acid, O=CO; broken C-O in O=COCCc1ccc([N+](=O)[O-])cc1 386, H-H in hydrogen, [H][H] 435; formed C-H in CCc1ccc([N+](=O)[O-])cc1 427, O-H in formic acid, O=CO 469; ΔH 821 - 896 = -75 kJ/mol

C#CCCCS(=O)(=O)C=C + water, O → hydroxyacetylene, C#CO + C=CS(=O)(=O)CCC; broken C-C in C#CCCCS(=O)(=O)C=C 526, O-H in water, O 496; formed C-O in hydroxyacetylene, C#CO 512, C-H in C=CS(=O)(=O)CCC 426; ΔH 1022 - 938 = 84 kJ/mol